Distorted molecules: calculated positions (Å) and forces (eV/Å, ±0.009); atoms in the order of the SMILES, hydrogens last

# N#C/C=C/[C@@H]1C[C@H]1C(N)=O

Energy above the relaxed shape: 0.366 eV

{"atoms": ["N", "C", "C", "C", "C", "C", "C", "C", "N", "O", "H", "H", "H", "H", "H", "H", "H", "H"],
 "positions": [[-1.022, 3.808, 3.02], [-0.642, 2.8, 2.661], [-0.151, 1.566, 2.121], [0.097, 1.313, 0.853], [0.595, 0.088, 0.298], [1.432, 0.042, -0.903], [0.012, -0.418, -1.023], [-0.185, -1.905, -1.074], [-1.293, -2.309, -1.807], [0.611, -2.739, -0.595], [0.045, 0.795, 2.897], [-0.127, 2.112, 0.145], [0.801, -0.721, 1.103], [2.175, -0.718, -0.936], [1.638, 1.009, -1.363], [-0.691, 0.216, -1.512], [-1.473, -3.274, -1.833], [-1.952, -1.616, -2.093]],
 "forces": [[-0.993, 2.516, 1.102], [1.034, -2.505, -1.694], [0.125, -0.909, 2.507], [-0.465, 1.555, -1.331], [0.146, -2.438, 2.351], [-0.007, 1.074, -0.715], [0.506, -1.06, 0.841], [0.421, -1.694, -0.439], [1.594, 1.601, 1.011], [-1.477, 1.851, -0.681], [-0.125, 0.512, -0.672], [0.102, -0.075, -0.005], [-0.4, 1.249, -1.677], [0.443, -0.317, -0.121], [0.179, -0.4, 0.025], [-0.361, 0.23, -0.264], [-0.437, -0.995, -0.117], [-0.285, -0.194, -0.122]]}

# COC(CO)(OC)OC(C)=O

Energy above the relaxed shape: 5.558 eV

{"atoms": ["C", "O", "C", "C", "O", "O", "C", "O", "C", "C", "O", "H", "H", "H", "H", "H", "H", "H", "H", "H", "H", "H", "H"],
 "positions": [[1.858, 0.844, 1.617], [1.413, -0.301, 0.969], [0.2, -0.372, 0.178], [0.133, -1.942, -0.409], [-1.169, -2.169, -0.64], [-0.879, -0.1, 0.946], [-1.29, -0.935, 1.945], [0.41, 0.724, -0.775], [-0.4, 0.832, -1.556], [-0.209, 2.084, -2.383], [-1.318, 0.164, -1.936], [0.91, 1.177, 2.105], [2.507, 0.534, 2.177], [2.069, 1.562, 0.899], [0.6, -2.488, 0.335], [0.76, -1.77, -1.39], [-1.569, -1.58, -1.218], [-1.472, -1.888, 1.686], [-1.965, -0.412, 2.617], [-0.234, -1.041, 2.68], [-0.05, 2.925, -1.98], [-0.939, 2.066, -3.332], [0.862, 2.076, -2.956]],
 "forces": [[-10.171, 2.73, -4.875], [-0.866, -3.358, -2.343], [3.266, -1.919, 2.929], [1.051, 6.361, -3.393], [-0.371, -4.088, 2.036], [-0.899, 2.634, -2.215], [5.226, 1.998, 4.678], [9.195, -3.613, 12.081], [-9.137, 5.635, -12.851], [0.84, -5.48, -7.791], [-1.761, -2.714, 0.588], [1.14, 0.522, 0.624], [7.223, -2.579, 6.171], [1.182, 1.527, -0.984], [0.566, -1.485, 1.113], [-0.773, -1.135, 1.731], [-0.531, 2.17, -1.775], [-1.358, -3.009, -1.144], [-0.395, -0.209, -0.573], [-2.804, -0.009, -1.503], [0.068, 6.408, 3.689], [1.356, 0.38, 2.611], [-2.05, -0.768, 1.197]]}

# CN(Cc1ccc(Cl)cc1)C(=O)C[SiH3]

Energy above the relaxed shape: 1.276 eV

{"atoms": ["C", "N", "C", "C", "C", "C", "C", "Cl", "C", "C", "C", "O", "C", "Si", "H", "H", "H", "H", "H", "H", "H", "H", "H", "H", "H", "H", "H", "H"],
 "positions": [[-1.343, 0.77, 1.503], [-0.065, 0.931, 0.845], [0.983, 0.004, 1.257], [0.784, -1.372, 0.676], [1.046, -1.599, -0.678], [0.833, -2.85, -1.239], [0.353, -3.881, -0.44], [0.078, -5.442, -1.139], [0.091, -3.682, 0.907], [0.31, -2.422, 1.455], [0.161, 1.729, -0.232], [1.443, 1.7, -0.959], [-0.929, 2.676, -0.677], [-0.256, 3.78, -2.045], [-2.07, 1.465, 1.102], [-1.719, -0.246, 1.362], [-1.239, 0.954, 2.574], [1.93, 0.423, 0.929], [0.975, -0.047, 2.347], [1.417, -0.784, -1.286], [1.038, -3.032, -2.284], [-0.279, -4.497, 1.511], [0.111, -2.26, 2.508], [-1.297, 3.282, 0.153], [-1.787, 2.113, -1.053], [0.1, 2.997, -3.239], [-1.346, 4.713, -2.412], [0.888, 4.573, -1.567]],
 "forces": [[-0.211, 0.112, 0.054], [0.805, 0.596, -1.302], [0.22, -0.135, 0.09], [-0.052, -0.024, -0.056], [0.027, 0.048, -0.019], [-0.013, -0.028, -0.001], [0.001, 0.002, 0.007], [0.006, 0.004, 0.008], [-0.009, -0.011, -0.007], [-0.005, 0.017, 0.056], [5.166, -0.533, -2.363], [-6.852, 0.136, 3.902], [0.606, -0.202, -0.19], [0.226, -0.013, -0.125], [0.005, -0.007, 0.002], [0.075, 0.001, -0.033], [0.059, -0.009, -0.057], [-0.027, 0.055, -0.063], [-0.043, 0.009, 0.007], [0.001, 0.037, 0.007], [-0.003, 0.009, 0.008], [0.006, 0.0, 0.003], [0.0, -0.012, -0.014], [0.087, -0.034, 0.044], [0.049, -0.044, -0.018], [-0.047, 0.019, 0.022], [-0.036, -0.002, 0.024], [-0.042, 0.006, 0.011]]}

# O=C1OC[C@@H]([SiH3])[C@@H]1Br

Energy above the relaxed shape: 0.223 eV

{"atoms": ["O", "C", "O", "C", "C", "Si", "C", "Br", "H", "H", "H", "H", "H", "H", "H"],
 "positions": [[1.605, -2.217, -0.914], [1.237, -1.124, -0.548], [1.294, -0.023, -1.274], [0.759, 1.133, -0.559], [-0.181, 0.456, 0.51], [-1.914, 0.102, -0.199], [0.558, -0.774, 0.773], [2.076, -0.547, 2.088], [1.566, 1.673, -0.094], [0.209, 1.717, -1.277], [-0.195, 1.086, 1.352], [-2.697, -0.528, 0.883], [-1.813, -0.786, -1.361], [-2.521, 1.398, -0.56], [-0.028, -1.633, 1.182]],
 "forces": [[-0.256, 1.18, 0.285], [-0.147, -1.68, 0.432], [0.319, 1.342, -0.707], [-0.86, -1.708, 0.243], [0.38, 1.038, -1.738], [0.122, 0.29, 0.554], [0.496, -2.328, 1.064], [-0.604, 0.032, -0.467], [0.28, 0.199, 0.028], [0.09, 0.312, -0.236], [-0.51, 0.762, 1.158], [-0.031, -0.047, -0.103], [0.038, -0.053, -0.093], [0.01, -0.054, -0.077], [0.674, 0.716, -0.343]]}

# C=C[C@@H](C[C@H](C=C)C1CCC1)C(C)=O

Energy above the relaxed shape: 0.320 eV

{"atoms": ["C", "C", "C", "C", "C", "C", "C", "C", "C", "C", "C", "C", "C", "O", "H", "H", "H", "H", "H", "H", "H", "H", "H", "H", "H", "H", "H", "H", "H", "H", "H", "H", "H", "H"],
 "positions": [[-2.898, 2.728, -0.949], [-2.333, 2.065, 0.059], [-1.632, 0.741, -0.079], [-0.211, 0.806, 0.48], [0.689, -0.333, -0.008], [0.155, -1.683, 0.358], [-0.147, -2.639, -0.522], [2.096, -0.156, 0.542], [2.924, 1.065, 0.076], [4.098, 0.139, 0.14], [3.223, -1.066, 0.004], [-2.496, -0.278, 0.669], [-3.532, -0.997, -0.149], [-2.377, -0.444, 1.862], [-2.877, 2.338, -1.959], [-3.388, 3.678, -0.791], [-2.367, 2.471, 1.065], [-1.61, 0.469, -1.138], [-0.268, 0.793, 1.571], [0.242, 1.755, 0.186], [0.75, -0.278, -1.103], [0.021, -1.874, 1.418], [-0.029, -2.476, -1.586], [-0.515, -3.604, -0.203], [2.071, -0.196, 1.634], [2.635, 1.358, -0.934], [2.943, 1.948, 0.711], [4.703, 0.196, 1.007], [4.881, 0.281, -0.754], [3.013, -1.362, -1.025], [3.485, -1.951, 0.579], [-3.023, -1.662, -0.848], [-4.108, -0.28, -0.733], [-4.187, -1.572, 0.498]],
 "forces": [[0.005, -0.006, 0.012], [0.003, 0.001, -0.005], [-0.016, 0.008, -0.001], [0.002, -0.023, 0.005], [-0.072, -0.012, 0.029], [-0.006, 0.01, 0.018], [0.005, -0.004, 0.008], [-0.822, -0.122, 0.015], [-0.867, 0.399, 0.582], [3.629, 0.674, -4.067], [-0.757, -0.677, 0.546], [0.004, 0.003, -0.014], [0.017, -0.02, 0.025], [-0.004, 0.002, -0.001], [0.001, 0.005, 0.008], [0.003, -0.006, -0.003], [-0.004, -0.002, -0.012], [-0.002, 0.0, 0.01], [0.004, 0.002, -0.014], [0.0, 0.009, 0.001], [0.006, 0.0, 0.0], [0.001, 0.003, -0.005], [-0.001, -0.002, -0.01], [0.001, 0.001, -0.006], [0.01, -0.002, 0.001], [0.173, -0.094, -0.014], [-0.091, 0.012, -0.002], [0.168, -0.015, 1.125], [-1.446, -0.267, 1.802], [0.148, 0.137, -0.005], [-0.08, -0.035, -0.009], [-0.005, 0.004, 0.008], [-0.011, 0.018, -0.014], [0.001, 0.001, -0.008]]}

# [N-]=[N+]=NCC(=O)OCC=O

Energy above the relaxed shape: 1.024 eV

{"atoms": ["N", "N", "N", "C", "C", "O", "O", "C", "C", "O", "H", "H", "H", "H", "H"],
 "positions": [[-2.661, 0.732, 2.687], [-1.532, 0.676, 2.654], [-0.051, 0.712, 2.777], [0.408, -0.101, 1.774], [0.201, 0.381, 0.357], [-0.681, 1.104, -0.009], [1.142, -0.143, -0.454], [0.896, 0.063, -1.833], [-0.224, -0.82, -2.329], [-0.829, -1.585, -1.625], [1.464, -0.056, 2.022], [0.105, -1.151, 1.803], [1.816, -0.192, -2.356], [0.644, 1.104, -2.04], [-0.45, -0.717, -3.405]],
 "forces": [[1.991, -0.049, 0.043], [1.702, 0.371, 0.455], [-5.781, 1.51, 1.669], [1.62, -1.3, -1.532], [0.183, -0.091, 0.061], [-0.132, 0.088, -0.056], [-0.023, 0.0, -0.148], [0.001, 0.003, 0.037], [-0.007, -0.026, 0.02], [0.006, 0.023, -0.034], [0.443, -0.414, -0.501], [-0.007, -0.107, 0.008], [0.005, -0.006, -0.016], [-0.002, -0.004, -0.009], [-0.002, 0.0, 0.003]]}

# C=C(C)/C=C\C(=O)CC

Energy above the relaxed shape: 5.863 eV

{"atoms": ["C", "C", "C", "C", "C", "C", "O", "C", "C", "H", "H", "H", "H", "H", "H", "H", "H", "H", "H", "H", "H"],
 "positions": [[-0.363, 3.665, 0.075], [-0.17, 2.227, -0.025], [-1.5, 1.441, -0.551], [1.002, 1.587, 0.56], [1.187, 0.172, 0.548], [0.492, -0.989, -0.239], [0.231, -0.877, -1.294], [0.517, -2.179, 0.547], [-0.082, -3.463, -0.157], [0.641, 4.006, 0.45], [-1.01, 4.063, -0.425], [-1.215, 0.878, -1.408], [-2.361, 2.255, -0.78], [-1.72, 0.614, 0.156], [1.534, 1.977, 1.062], [2.075, -0.164, 1.181], [-0.011, -2.094, 1.447], [1.611, -2.464, 0.85], [-1.172, -3.135, -0.578], [0.484, -3.577, -1.135], [-0.101, -4.228, 0.453]],
 "forces": [[10.599, -9.35, 5.205], [-3.535, 2.982, -0.03], [1.107, 1.944, 0.864], [-13.261, -13.165, -11.746], [0.832, 2.318, 0.814], [5.024, 2.146, 12.071], [-3.879, 0.938, -13.184], [1.417, -5.28, 0.387], [-1.249, 6.671, -5.454], [-1.62, 1.092, -0.432], [-7.086, 4.93, -4.915], [-0.073, 0.004, -1.159], [1.987, -2.292, 0.768], [-0.527, 0.976, 0.052], [12.289, 9.788, 11.277], [-1.265, 0.344, -0.889], [-0.614, 0.642, 1.521], [-1.805, 0.877, -0.531], [2.313, -1.089, 1.296], [-0.529, -0.498, 1.361], [-0.125, -3.976, 2.727]]}

# CO[C@@H]1C=CCC[C@@H]1Cl

Energy above the relaxed shape: 0.244 eV

{"atoms": ["C", "O", "C", "C", "C", "C", "C", "C", "Cl", "H", "H", "H", "H", "H", "H", "H", "H", "H", "H", "H"],
 "positions": [[-1.824, 0.667, 2.151], [-0.544, 1.014, 1.674], [0.017, 0.045, 0.821], [1.414, 0.491, 0.511], [2.002, 0.308, -0.671], [1.324, -0.354, -1.833], [0.042, -1.063, -1.412], [-0.785, -0.224, -0.452], [-1.324, 1.467, -1.311], [-1.821, -0.334, 2.595], [-2.082, 1.394, 2.916], [-2.576, 0.708, 1.36], [0.047, -0.919, 1.358], [1.932, 0.99, 1.32], [3.009, 0.675, -0.823], [2.002, -1.068, -2.303], [1.099, 0.402, -2.59], [-0.558, -1.326, -2.281], [0.292, -1.991, -0.892], [-1.717, -0.728, -0.214]],
 "forces": [[-0.028, 0.011, 0.021], [0.048, -0.043, 0.015], [-0.114, 0.441, -0.211], [0.068, 0.005, 0.006], [-0.022, 0.008, 0.011], [0.003, -0.005, -0.013], [-0.117, 0.415, -0.196], [-0.168, 0.931, -0.49], [0.645, -2.017, 1.018], [0.001, -0.007, 0.004], [0.0, -0.008, -0.001], [-0.002, 0.008, -0.014], [-0.062, -0.034, -0.063], [-0.018, -0.015, -0.009], [-0.013, -0.002, 0.006], [0.002, -0.007, 0.007], [-0.013, -0.006, 0.011], [0.003, -0.021, -0.009], [-0.041, 0.014, 0.077], [-0.172, 0.331, -0.168]]}